Calculated electron affinities of radicals (isolated molecules, 298.15 K, machine-learned potential, ±2 kJ/mol):

{"radical": "C=CC=C(C(=O)[C](C)C)S(C)=O", "anion": "C=CC=C(C(=O)[C-](C)C)S(C)=O", "electron_affinity_kj_per_mol": 219.3}
{"radical": "[CH2]S(=O)C(=CC=C)C(=O)C(C)C", "anion": "C=CC=C(C(=O)C(C)C)S([CH2-])=O", "electron_affinity_kj_per_mol": 225.3}
{"radical": "O=C[C]1C=C1c1cccs1", "anion": "O=C[C-]1C=C1c1cccs1", "electron_affinity_kj_per_mol": 105.5}
{"radical": "[CH2]C(=O)c1cc2ccc(CN)cc2o1", "anion": "[CH2-]C(=O)c1cc2ccc(CN)cc2o1", "electron_affinity_kj_per_mol": 223.9}
{"radical": "CC(=O)c1cc2ccc(C[NH])cc2o1", "anion": "CC(=O)c1cc2ccc(C[NH-])cc2o1", "electron_affinity_kj_per_mol": 133.7}